Distorted molecules, calculated positions (Å) and forces (meV/Å, ±9). Atoms in the order of the SMILES, hydrogens last

COC(=O)CC(Cl)Cl

Energy above the relaxed shape: 1236 meV

{"atoms": ["C", "O", "C", "O", "C", "C", "Cl", "Cl", "H", "H", "H", "H", "H", "H"],
 "positions": [[1.172, -1.972, 1.423], [0.307, -0.687, 1.284], [0.033, -0.483, -0.115], [0.532, -1.034, -1.03], [-0.943, 0.763, -0.066], [-0.628, 1.48, -1.324], [-1.917, 2.745, -1.647], [0.817, 2.499, -1.28], [0.594, -2.76, 0.934], [1.999, -1.615, 0.839], [1.149, -2.022, 2.488], [-0.896, 1.483, 0.733], [-1.982, 0.36, -0.245], [-0.589, 0.953, -2.224]],
 "forces": [[-2551.0, 2629.0, -955.0], [87.0, -2016.0, -2903.0], [-500.0, 2531.0, 5252.0], [-95.0, -558.0, -589.0], [-287.0, -1993.0, -2545.0], [-849.0, 3310.0, -181.0], [-357.0, -559.0, 91.0], [781.0, -527.0, 363.0], [462.0, -37.0, 187.0], [1077.0, -936.0, 468.0], [951.0, -483.0, 464.0], [224.0, -531.0, 686.0], [952.0, 402.0, 631.0], [106.0, -1230.0, -970.0]]}

Bond to hydrogen, length, relaxed length, force on H away from its neighbour:
C1–H9 1.093 1.086 -301
C1–H10 1.074 1.085 264
C1–H11 1.066 1.083 466
C5–H12 1.077 1.086 164
C5–H13 1.129 1.091 -1120
C6–H14 1.044 1.083 1462

C[S@](=O)CC(=O)C[SiH3]

Energy above the relaxed shape: 2537 meV

{"atoms": ["C", "S", "O", "C", "C", "O", "C", "Si", "H", "H", "H", "H", "H", "H", "H", "H", "H", "H"],
 "positions": [[-0.081, 0.335, 2.859], [-1.02, -0.715, 1.749], [-0.362, -1.929, 1.553], [-1.121, 0.385, 0.37], [0.221, 0.692, -0.276], [0.914, 1.638, 0.02], [0.83, -0.336, -1.24], [0.316, -0.399, -2.848], [0.844, 0.59, 2.403], [-0.578, 1.229, 2.992], [-0.009, -0.105, 3.71], [-1.7, -0.137, -0.434], [-1.551, 1.316, 0.543], [1.916, -0.442, -0.973], [0.596, -1.444, -0.628], [-1.26, -0.347, -2.922], [0.652, 0.832, -3.568], [0.826, -1.424, -3.502]],
 "forces": [[140.0, 1258.0, -5642.0], [-4663.0, 4308.0, 3151.0], [3318.0, -4295.0, -1628.0], [1594.0, -1261.0, -3481.0], [1485.0, -711.0, -435.0], [-538.0, 556.0, 440.0], [1291.0, -3528.0, 7702.0], [-4251.0, 3219.0, -2641.0], [1088.0, -37.0, -159.0], [-1420.0, 1884.0, 125.0], [681.0, -3095.0, 5242.0], [128.0, 216.0, 891.0], [-1067.0, 1335.0, 1129.0], [-637.0, 948.0, -882.0], [-135.0, 2598.0, -1892.0], [1316.0, -348.0, 183.0], [251.0, 213.0, -103.0], [1419.0, -3262.0, -1998.0]]}

Bond to hydrogen, length, relaxed length, force on H away from its neighbour:
C1–H9 1.062 1.087 1007
C1–H10 1.031 1.088 2333
C1–H11 0.961 1.087 6112
C4–H12 1.120 1.090 -807
C4–H13 1.040 1.089 1824
C7–H14 1.123 1.089 -915
C7–H15 1.287 1.093 -3111
Si8–H16 1.579 1.476 -1334
Si8–H17 1.465 1.474 287
Si8–H18 1.318 1.473 4076

COC(=O)/C=C/CC(C)=O

Energy above the relaxed shape: 2838 meV

{"atoms": ["C", "O", "C", "O", "C", "C", "C", "C", "C", "O", "H", "H", "H", "H", "H", "H", "H", "H", "H", "H"],
 "positions": [[0.486, 4.12, 0.387], [0.741, 2.878, 0.796], [-0.061, 1.883, 0.432], [-1.129, 1.999, -0.139], [0.312, 0.593, 0.651], [-0.354, -0.542, 0.478], [0.003, -2.006, 0.702], [0.351, -2.865, -0.346], [-0.656, -2.798, -1.604], [1.447, -3.488, -0.445], [1.229, 4.699, 0.841], [-0.452, 4.429, 0.959], [0.383, 4.261, -0.602], [1.326, 0.365, 1.197], [-1.245, -0.437, -0.121], [0.992, -2.015, 1.498], [-0.834, -2.425, 1.357], [-1.612, -2.908, -1.257], [-0.52, -3.572, -2.221], [-0.59, -1.904, -2.074]],
 "forces": [[-3135.0, 2443.0, 4134.0], [1650.0, -4412.0, 677.0], [-2986.0, 2501.0, -1989.0], [-296.0, 1817.0, -223.0], [6139.0, -5462.0, 4213.0], [-1344.0, -763.0, -2444.0], [2054.0, 2479.0, 7552.0], [2460.0, -2380.0, -5824.0], [2081.0, -563.0, 4344.0], [-3329.0, 1562.0, 723.0], [1317.0, 1082.0, 84.0], [711.0, 111.0, -1259.0], [-318.0, 305.0, -3449.0], [-1613.0, 939.0, -959.0], [-637.0, 82.0, 169.0], [-2584.0, -33.0, -2053.0], [851.0, 284.0, -1031.0], [-2595.0, -4.0, 1126.0], [1084.0, -2751.0, -2411.0], [493.0, 2763.0, -1383.0]]}

Bond to hydrogen, length, relaxed length, force on H away from its neighbour:
C1–H11 1.046 1.083 1571
C1–H12 1.141 1.086 -1185
C1–H13 1.004 1.086 3472
C5–H14 1.174 1.081 -2022
C6–H15 1.079 1.085 440
C7–H16 1.270 1.088 -3300
C7–H17 1.142 1.096 -1319
C9–H18 1.023 1.090 2808
C9–H19 0.999 1.085 3768
C9–H20 1.012 1.091 3115